**Calculated electron affinities of radicals (isolated molecules, 298.15 K, ±0.5 kcal/mol)**

radical,anion,electron affinity (kcal/mol)
[NH]Cc1c[nH]c(C(=O)O)n1,[NH-]Cc1c[nH]c(C(=O)O)n1,31.4
NCC1=C[N]C(C(=O)O)=N1,NCc1c[n-]c(C(=O)O)n1,82.0
NCc1c[nH]c(C([O])=O)n1,NCc1c[nH]c(C(=O)[O-])n1,91.3
[NH]Cc1c[nH]c(C(F)(F)F)n1,[NH-]Cc1c[nH]c(C(F)(F)F)n1,26.8
NCC1=C[N]C(C(F)(F)F)=N1,NCc1c[n-]c(C(F)(F)F)n1,77.5